A relaxed molecule, computed positions (Å). Atoms in no particular order

C1: at (0.578, -0.644, -1.474)
H2: at (1.669, -1.492, 0.965)
O3: at (-0.211, 0.882, 1.902)
C4: at (0.078, -1.858, 2.373)
H5: at (-1.784, 0.589, -3.265)
H6: at (-1.484, 2.348, -0.226)
H7: at (-0.895, -1.515, 2.698)
S8: at (-0.407, -1.450, -0.259)
H9: at (-1.869, 0.447, -1.501)
C10: at (0.103, 0.272, -2.322)
N11: at (0.753, 0.316, 1.420)
C12: at (-1.280, 0.845, -2.334)
C13: at (0.651, -1.178, 1.177)
O14: at (1.799, 0.848, 1.081)
C15: at (0.720, -2.844, 2.995)
H16: at (1.610, -0.969, -1.530)
O17: at (-1.245, 2.257, -2.287)
H18: at (1.693, -3.179, 2.665)
H19: at (0.196, 2.448, -0.790)
H20: at (-0.906, 3.816, -1.049)
H21: at (0.783, 0.673, -3.065)
H22: at (0.281, -3.341, 3.847)
C23: at (-0.834, 2.733, -1.017)

Bonds of each atom but hydrogen, with their lengths:
C1: S8 1.760, C10 1.336, H16 1.083
O3: N11 1.217
C4: H7 1.082, C13 1.490, C15 1.331
S8: C1 1.760, C13 1.804
C10: C1 1.336, C12 1.497, H21 1.084
N11: O3 1.217, C13 1.517, O14 1.221
C12: H5 1.089, H9 1.095, C10 1.497, O17 1.413
C13: H2 1.086, C4 1.490, S8 1.804, N11 1.517
O14: N11 1.221
C15: C4 1.331, H18 1.081, H22 1.080
O17: C12 1.413, C23 1.417
C23: H6 1.094, O17 1.417, H19 1.093, H20 1.086

Double bonds: C1=C10, O3=N11, C4=C15

C13 [C@@H]: H2, S8, N11 clockwise seen from C4
C1=C10 Z: S8 and C12 on the same side

SMILES: C=C[C@@H](S/C=C\COC)[N+](=O)[O-]

Atoms in the order of the SMILES: C15, C4, C13, S8, C1, C10, C12, O17, C23, N11, O3, O14